Pyramid cut from silicon, H22Si16, heated, 1.5 ps at each temperature, computed

| temperature (K) | bonds left from before heating | pieces | outcome |
| --- | --- | --- | --- |
| 300 | 100% | 1 | holds its shape |
| 700 | 100% | 1 | holds its shape |
| 1100 | 100% | 1 | holds its shape |
| 1600 | 100% | 1 | holds its shape |
| 2200 | 100% | 1 | holds its shape |